Reaction enthalpies from bond strengths, computed (gas phase, 298.15 K, bond dissociation enthalpies in kJ/mol, ±2 kJ/mol)

NC(=O)CC(=O)NO + Br → NBr + O=CCC(=O)NO
Broken: N-C in NC(=O)CC(=O)NO 425.6, Br-H in Br 364.7
Formed: N-Br in NBr 217.8, C-H in O=CCC(=O)NO 380.1
ΔH = 790.3 - 597.9 = 192.4 kJ/mol